Bonds broken and formed, computed (gas phase, 298.15 K, bond dissociation enthalpies in kcal/mol, machine-learned potential, ±0.6 kcal/mol):

COc1cscc1S + N -> CN + Oc1cscc1S: ΔH -0.1 kcal/mol
  broken: C-O in COc1cscc1S 58.3, N-H in N 107.2
  formed: C-N in CN 84.2, O-H in Oc1cscc1S 81.4

CS(=O)(=O)c1cscc1-c1ccccc1 + Br -> CS(=O)(=O)c1cscc1Br + c1ccccc1: ΔH 13.5 kcal/mol
  broken: C-C in CS(=O)(=O)c1cscc1-c1ccccc1 122.0, Br-H in Br 87.2
  formed: C-Br in CS(=O)(=O)c1cscc1Br 83.1, C-H in c1ccccc1 112.6